Computed geometry (isolated molecules, Å, at the energy minimum):

**COc1ccc(S(N)(=O)=O)cc1C[C@H](O)CCO, C11H17NO5S**

Rotational constants (GHz): 0.537, 0.205, 0.161

35
COc1ccc(S(N)(=O)=O)cc1C[C@H](O)CCO
O 1.07 -2.62 4.30
H -1.39 -1.19 -0.60
H 1.13 -1.92 0.16
H -1.06 3.40 1.78
H 2.93 -3.98 2.17
O -2.81 -0.96 -3.95
C 0.66 -0.11 2.98
C 0.38 1.13 2.40
H 0.17 1.97 3.04
O -1.41 -1.04 -1.55
C -2.32 0.37 -3.89
C 0.92 -1.06 0.78
H 1.03 1.26 -1.60
C 0.66 0.16 0.19
H -2.33 0.75 -4.90
O 0.50 -3.75 2.15
H 0.68 3.81 1.81
C -0.17 3.56 1.17
C 0.93 -1.20 2.17
H -0.28 -0.29 -3.83
H -2.63 -1.36 -3.10
H -1.43 1.01 -1.33
H -2.98 1.00 -3.29
O 0.11 2.42 0.37
C 0.60 0.31 -1.31
H 1.17 -0.50 -1.78
C 0.38 1.26 1.02
S 1.23 -2.77 2.89
N 2.81 -3.05 2.55
C -0.84 0.24 -1.83
H -0.49 1.44 -3.54
H 0.65 -0.23 4.06
H -0.35 4.37 0.47
H 3.40 -2.88 3.35
C -0.90 0.45 -3.33

**COc1ccc([N+](=O)[O-])c(S)c1OC, C8H9NO4S**

Rotational constants (GHz): 0.954, 0.486, 0.331

23
COc1ccc([N+](=O)[O-])c(S)c1OC
S 3.16 -0.54 -0.32
H -0.91 -2.86 1.13
O 2.73 -3.12 0.12
C 1.46 -0.67 0.06
C 0.64 0.47 -0.02
H -0.16 2.12 -1.90
O 1.06 -4.06 1.11
H 1.32 1.26 -2.41
H -3.34 0.91 -0.04
H -2.87 1.31 1.63
H 1.40 2.97 -1.92
H -2.34 -0.84 0.99
H 3.10 0.80 -0.41
C -2.76 1.59 0.58
O -1.39 1.58 0.20
C -0.72 0.42 0.31
C -0.50 -1.91 0.81
N 1.60 -3.10 0.58
H -3.10 2.60 0.44
C 0.84 -1.86 0.48
C 0.91 2.02 -1.74
C -1.29 -0.78 0.73
O 1.18 1.67 -0.38

**COc1ccc2[nH]nnc2c1, C7H7N3O**

Rotational constants (GHz): 2.900, 0.778, 0.616

18
COc1ccc2[nH]nnc2c1
H -1.04 3.05 -2.38
H -0.15 3.03 0.53
N -1.07 1.15 -3.11
N -0.88 2.08 -2.15
H 0.54 1.33 2.20
C -0.46 1.51 -1.00
H 1.50 -2.74 0.88
O 0.70 -1.13 1.93
C 0.26 1.04 1.20
C -0.42 0.15 -1.31
C -0.12 1.98 0.28
C 0.78 -2.52 1.67
H 1.10 -2.98 2.60
N -0.80 -0.01 -2.62
H -0.20 -2.92 1.39
H -0.00 -1.86 -0.63
C 0.30 -0.35 0.89
C -0.03 -0.81 -0.36

**COc1ccc2c([C@H](C)CS)c(C(F)F)ccc2c1, C15H16F2OS**

Rotational constants (GHz): 0.526, 0.209, 0.162

35
COc1ccc2c([C@H](C)CS)c(C(F)F)ccc2c1
H 2.53 1.51 -1.34
H -3.34 1.64 3.84
C 0.38 -0.10 -1.13
C -1.53 0.39 0.35
H -2.37 0.84 -2.90
H 2.77 0.70 0.20
F 1.10 1.01 -3.85
C 1.83 -0.52 -1.38
C -1.77 0.61 -2.03
F 0.43 -1.06 -4.02
C -0.18 0.00 0.18
H 1.97 -0.55 -2.45
C -1.35 0.22 2.76
H -3.81 -0.08 3.75
C 0.03 0.18 -3.64
H 1.60 -0.55 1.30
C -0.43 0.22 -2.21
H 3.09 -2.26 -1.31
C 0.01 -0.16 2.61
C 0.57 -0.26 1.37
H 4.79 -0.70 -0.54
H -0.76 0.49 -4.32
H -3.35 0.99 -0.65
O -1.79 0.28 4.04
C -2.32 0.69 -0.78
S 4.52 0.30 -1.39
H 1.37 -2.62 -1.24
C 2.14 -1.94 -0.89
H -3.14 0.78 1.72
H 2.20 -2.02 0.19
C 2.80 0.56 -0.88
C -2.11 0.49 1.65
C -3.14 0.64 4.23
H -3.31 0.63 5.30
H 0.58 -0.36 3.50

**COc1ccc2c(P(C)C)cncc2n1, C11H13N2OP**

Rotational constants (GHz): 1.181, 0.323, 0.265

28
COc1ccc2c(P(C)C)cncc2n1
H 1.50 -1.66 -3.71
H -0.88 -1.50 5.67
H -1.42 -0.02 4.82
H 1.14 1.55 -3.84
H 0.40 2.62 -2.06
H 0.25 0.56 -5.01
C 0.23 2.05 -1.16
P -0.23 -0.23 -2.80
H 1.40 -1.85 -1.96
C 1.38 -1.12 -2.77
N 0.34 2.76 -0.01
C 0.19 1.05 -4.04
H -0.82 -1.94 -0.77
C -0.30 0.03 0.00
C -0.85 -1.89 1.35
C 0.15 2.13 1.12
O -0.86 -1.66 3.67
H 2.22 -0.43 -2.65
C -0.67 -1.35 0.12
C -0.07 0.70 -1.23
H -1.14 -2.92 1.50
N -0.36 0.21 2.44
H 0.24 2.69 2.04
C -0.18 0.75 1.20
H 0.31 -0.43 4.87
C -0.70 -0.84 4.83
C -0.67 -1.05 2.49
H -0.60 1.80 -4.10

**COc1ccc2c(S(=O)(=O)[C@H]3CCCCO3)c(F)ncc2c1, C15H16FNO4S**

Rotational constants (GHz): 0.479, 0.161, 0.147

38
COc1ccc2c(S(=O)(=O)[C@H]3CCCCO3)c(F)ncc2c1
C 2.62 -2.53 0.20
H 2.86 -3.49 0.63
C 4.28 -4.16 -1.35
C 1.79 -1.65 0.93
C -3.80 2.87 -0.28
O 3.90 -2.88 -1.83
H -3.47 1.93 -2.20
C 0.58 0.43 1.25
N 0.47 -1.31 2.92
H 1.54 -3.02 2.58
H -4.24 3.76 -0.73
C -3.18 0.48 -0.65
C -2.33 3.13 0.06
H -3.16 -0.35 -1.35
C 1.94 -0.01 -0.85
H -1.79 3.45 -0.83
H 1.69 0.95 -1.27
C 1.27 -2.05 2.18
O -1.82 0.79 -0.38
H -2.15 1.54 1.52
S 0.04 2.08 0.86
H -2.23 3.90 0.82
H -4.35 2.66 0.64
H 3.13 -0.60 -2.51
C -1.72 1.84 0.56
H 3.40 -4.79 -1.20
H -4.96 1.42 -1.40
H 4.92 -4.59 -2.11
C -3.91 1.68 -1.23
O 0.65 2.50 -0.37
H 4.83 -4.07 -0.41
H -3.67 0.15 0.27
F -0.70 0.56 3.21
O 0.16 2.90 2.02
C 2.74 -0.87 -1.54
C 3.10 -2.14 -1.03
C 0.15 -0.12 2.44
C 1.43 -0.37 0.43